## Vibrations, computed (gas phase, harmonic)

### NS(=O)(=O)/C(=C\NC(=O)Nc1cnccn1)c1c[nH]nn1, C9H10N8O3S

Vibrational wavenumbers, cm⁻¹: 21, 25, 44, 49, 70, 73, 93, 116, 148, 156, 219, 226, 251, 274, 291, 330, 362, 367, 379, 424, 447, 458, 480, 511, 545, 556, 590, 600, 620, 644, 682, 688, 700, 733, 747, 771, 775, 805, 820, 862, 881, 896, 914, 962, 969, 985, 989, 1026, 1050, 1068, 1081, 1105, 1134, 1139, 1170, 1179, 1205, 1222, 1267, 1276, 1298, 1317, 1332, 1339, 1358, 1401, 1453, 1479, 1495, 1526, 1567, 1594, 1601, 1613, 1630, 1706, 1781, 3185, 3197, 3203, 3249, 3291, 3461, 3526, 3604, 3606, 3665
Zero-point energy: 585.9 kJ/mol
Entropy at 298.15 K (vibrations below 60 cm^-1 counted as 60): 586.7 J/(mol K)
Rotational constants (GHz): 0.692, 0.114, 0.100

### CCc1cccc(NCC=O)c1, C10H13NO

Vibrational wavenumbers, cm⁻¹: 30, 51, 72, 116, 140, 212, 223, 242, 251, 309, 317, 440, 463, 510, 525, 615, 634, 706, 711, 751, 789, 792, 797, 875, 878, 914, 944, 980, 1003, 1011, 1075, 1094, 1094, 1123, 1180, 1188, 1219, 1249, 1269, 1299, 1348, 1349, 1368, 1370, 1412, 1413, 1454, 1492, 1495, 1504, 1514, 1531, 1549, 1639, 1663, 1785, 2951, 2966, 3017, 3038, 3042, 3083, 3117, 3120, 3156, 3174, 3189, 3204, 3588
Zero-point energy: 554.0 kJ/mol
Entropy at 298.15 K (vibrations below 60 cm^-1 counted as 60): 452.9 J/(mol K)
Rotational constants (GHz): 2.058, 0.431, 0.369

### O=C1N[C@H](C(F)F)[C@H]1CCl, C5H6ClF2NO

Vibrational wavenumbers, cm⁻¹: 50, 63, 90, 105, 178, 228, 258, 321, 385, 439, 543, 547, 653, 711, 780, 800, 864, 916, 968, 1035, 1075, 1098, 1136, 1165, 1181, 1196, 1218, 1277, 1296, 1360, 1376, 1384, 1421, 1442, 1496, 1866, 3078, 3092, 3107, 3119, 3162, 3630
Zero-point energy: 299.7 kJ/mol
Entropy at 298.15 K (vibrations below 60 cm^-1 counted as 60): 418.5 J/(mol K)
Rotational constants (GHz): 1.299, 0.844, 0.586

### CC(=O)NCC=C=O, C5H7NO2

Vibrational wavenumbers, cm⁻¹: 36, 55, 61, 122, 176, 284, 362, 433, 452, 538, 588, 615, 629, 686, 848, 946, 1008, 1058, 1069, 1109, 1138, 1266, 1301, 1383, 1407, 1425, 1475, 1481, 1494, 1544, 1748, 2183, 3059, 3083, 3138, 3142, 3151, 3222, 3652
Zero-point energy: 307.2 kJ/mol
Entropy at 298.15 K (vibrations below 60 cm^-1 counted as 60): 396.8 J/(mol K)
Rotational constants (GHz): 5.500, 0.903, 0.873

### CCCNC(=O)[C@H](N)CN, C6H15N3O

Vibrational wavenumbers, cm⁻¹: 44, 49, 77, 116, 128, 211, 239, 261, 292, 317, 337, 349, 363, 454, 531, 568, 577, 685, 784, 796, 839, 865, 883, 910, 947, 958, 988, 1023, 1082, 1110, 1120, 1143, 1183, 1187, 1224, 1252, 1300, 1311, 1334, 1350, 1385, 1402, 1408, 1424, 1425, 1489, 1492, 1498, 1505, 1516, 1573, 1655, 1660, 1730, 3029, 3039, 3039, 3054, 3057, 3071, 3091, 3115, 3118, 3121, 3476, 3502, 3579, 3584, 3592
Zero-point energy: 591.0 kJ/mol
Entropy at 298.15 K (vibrations below 60 cm^-1 counted as 60): 445.2 J/(mol K)
Rotational constants (GHz): 1.990, 0.824, 0.764

### CS(=O)(=O)[C@H]1C=CC1, C5H8O2S

Vibrational wavenumbers, cm⁻¹: 70, 143, 184, 188, 271, 325, 362, 433, 445, 526, 636, 732, 829, 880, 922, 931, 957, 971, 977, 1013, 1026, 1102, 1142, 1162, 1185, 1236, 1277, 1320, 1353, 1370, 1457, 1460, 1490, 1603, 3067, 3076, 3086, 3128, 3170, 3184, 3206, 3235
Zero-point energy: 329.8 kJ/mol
Entropy at 298.15 K (vibrations below 60 cm^-1 counted as 60): 371.3 J/(mol K)
Rotational constants (GHz): 3.275, 1.433, 1.347